**Reaction energies, calculated (isolated molecules, 298.15 K, ±0.6 kcal/mol)**

reaction: type, heat of reaction (kcal/mol), Gibbs energy of reaction (kcal/mol)
- CCC(CCF)N=O + C = CCC(C)N=O + CCF: exchange of groups with methane, 1.6, -0.4
- CCC(CCF)N=O + ClCl = CCC(CC(F)Cl)N=O + Cl: chlorination of a saturated carbon, -30.8, -30.2
- CCC(CCF)N=O + C = CCCF + CCCN=O: exchange of groups with methane, 4.9, 2.8
- CCC(CCF)N=O + ClCl = CCC(N=O)C(Cl)CF + Cl: chlorination of a saturated carbon, -27.1, -26.1